Conformers (calculated, isolated molecules, atoms numbered as in the SMILES, hydrogens last, from a machine-learned potential, ±0.4 kJ/mol):

ClC/C=C(\c1ccco1)C1CC1

conformer  shape                                                     relative energy (kJ/mol)
1          Cl1-C2-C3-C4 137°; C3-C4-C5-C6 -168°; C3-C4-C10-C11 99°   0.0
2          Cl1-C2-C3-C4 97°; C3-C4-C5-C6 -33°; C3-C4-C10-C11 99°     0.2
3          Cl1-C2-C3-C4 103°; C3-C4-C5-C6 169°; C3-C4-C10-C11 -100°  0.9
4          Cl1-C2-C3-C4 132°; C3-C4-C5-C6 37°; C3-C4-C10-C11 90°     4.3
5          Cl1-C2-C3-C4 135°; C3-C4-C5-C6 36°; C3-C4-C10-C11 -100°   5.8

F/C(=C\S)C1CC1

conformer  shape                                relative energy (kJ/mol)
1          C2-C3-S4-H9 2°; F1-C2-C5-C6 152°     0.0
2          C2-C3-S4-H9 -175°; F1-C2-C5-C6 152°  4.6

F/C(=C\c1ccco1)C1CC1

conformer  shape                                 relative energy (kJ/mol)
1          C2-C3-C4-C5 -1°; F1-C2-C9-C10 84°     0.0
2          C2-C3-C4-C5 0°; F1-C2-C9-C10 146°     6.5
3          C2-C3-C4-C5 180°; F1-C2-C9-C10 85°    7.3
4          C2-C3-C4-C5 -180°; F1-C2-C9-C10 145°  13.6